**Effects of one substituent (computed, isolated molecules, 298.15 K, ±0.4 to 0.8 kcal/mol)**

Bond dissociation enthalpy

{"substituent": "chloro", "molecule": "O=C(Cc1ccccc1)c1cccc(Cl)c1", "product": "O=[C]Cc1ccccc1 + Clc1c[c]ccc1", "bond_dissociation_enthalpy_kcal_per_mol": 98.2}
{"substituent": "fluoro", "molecule": "O=C(Cc1ccccc1)c1cccc(F)c1", "product": "O=[C]Cc1ccccc1 + Fc1c[c]ccc1", "bond_dissociation_enthalpy_kcal_per_mol": 98.2}
{"substituent": "bromo", "molecule": "O=C(Cc1ccccc1)c1cccc(Br)c1", "product": "O=[C]Cc1ccccc1 + Brc1c[c]ccc1", "bond_dissociation_enthalpy_kcal_per_mol": 98.2}
{"substituent": "H", "molecule": "O=C(Cc1ccccc1)c1ccccc1", "product": "O=[C]Cc1ccccc1 + [c]1ccccc1", "bond_dissociation_enthalpy_kcal_per_mol": 98.3}
{"substituent": "mercapto", "molecule": "O=C(Cc1ccccc1)c1cccc(S)c1", "product": "O=[C]Cc1ccccc1 + Sc1c[c]ccc1", "bond_dissociation_enthalpy_kcal_per_mol": 98.3}
{"substituent": "methyl", "molecule": "Cc1cccc(C(=O)Cc2ccccc2)c1", "product": "Cc1c[c]ccc1 + O=[C]Cc1ccccc1", "bond_dissociation_enthalpy_kcal_per_mol": 98.3}
{"substituent": "ethynyl", "molecule": "C#Cc1cccc(C(=O)Cc2ccccc2)c1", "product": "C#Cc1c[c]ccc1 + O=[C]Cc1ccccc1", "bond_dissociation_enthalpy_kcal_per_mol": 98.4}
{"substituent": "cyano", "molecule": "N#Cc1cccc(C(=O)Cc2ccccc2)c1", "product": "N#Cc1c[c]ccc1 + O=[C]Cc1ccccc1", "bond_dissociation_enthalpy_kcal_per_mol": 98.5}
{"substituent": "amino", "molecule": "Nc1cccc(C(=O)Cc2ccccc2)c1", "product": "Nc1c[c]ccc1 + O=[C]Cc1ccccc1", "bond_dissociation_enthalpy_kcal_per_mol": 98.6}
{"substituent": "cyclopropyl", "molecule": "O=C(Cc1ccccc1)c1cccc(C2CC2)c1", "product": "O=[C]Cc1ccccc1 + [c]1cccc(C2CC2)c1", "bond_dissociation_enthalpy_kcal_per_mol": 98.6}
{"substituent": "formyl", "molecule": "O=Cc1cccc(C(=O)Cc2ccccc2)c1", "product": "O=Cc1c[c]ccc1 + O=[C]Cc1ccccc1", "bond_dissociation_enthalpy_kcal_per_mol": 98.6}
{"substituent": "dimethylamino", "molecule": "CN(C)c1cccc(C(=O)Cc2ccccc2)c1", "product": "CN(C)c1c[c]ccc1 + O=[C]Cc1ccccc1", "bond_dissociation_enthalpy_kcal_per_mol": 98.7}
{"substituent": "ethyl", "molecule": "CCc1cccc(C(=O)Cc2ccccc2)c1", "product": "CCc1c[c]ccc1 + O=[C]Cc1ccccc1", "bond_dissociation_enthalpy_kcal_per_mol": 98.8}
{"substituent": "hydroxy", "molecule": "O=C(Cc1ccccc1)c1cccc(O)c1", "product": "O=[C]Cc1ccccc1 + Oc1c[c]ccc1", "bond_dissociation_enthalpy_kcal_per_mol": 98.8}
{"substituent": "vinyl", "molecule": "C=Cc1cccc(C(=O)Cc2ccccc2)c1", "product": "C=Cc1c[c]ccc1 + O=[C]Cc1ccccc1", "bond_dissociation_enthalpy_kcal_per_mol": 98.8}
{"substituent": "methoxy", "molecule": "COc1cccc(C(=O)Cc2ccccc2)c1", "product": "COc1c[c]ccc1 + O=[C]Cc1ccccc1", "bond_dissociation_enthalpy_kcal_per_mol": 98.8}
{"substituent": "methylthio", "molecule": "CSc1cccc(C(=O)Cc2ccccc2)c1", "product": "CSc1c[c]ccc1 + O=[C]Cc1ccccc1", "bond_dissociation_enthalpy_kcal_per_mol": 98.8}
{"substituent": "acetyl", "molecule": "CC(=O)c1cccc(C(=O)Cc2ccccc2)c1", "product": "CC(=O)c1c[c]ccc1 + O=[C]Cc1ccccc1", "bond_dissociation_enthalpy_kcal_per_mol": 98.9}
{"substituent": "nitro", "molecule": "O=C(Cc1ccccc1)c1cccc([N+](=O)[O-])c1", "product": "O=[C]Cc1ccccc1 + O=[N+]([O-])c1c[c]ccc1", "bond_dissociation_enthalpy_kcal_per_mol": 98.9}
{"substituent": "carboxy", "molecule": "O=C(O)c1cccc(C(=O)Cc2ccccc2)c1", "product": "O=C(O)c1c[c]ccc1 + O=[C]Cc1ccccc1", "bond_dissociation_enthalpy_kcal_per_mol": 98.9}
{"substituent": "hydroxymethyl", "molecule": "O=C(Cc1ccccc1)c1cccc(CO)c1", "product": "O=[C]Cc1ccccc1 + OCc1c[c]ccc1", "bond_dissociation_enthalpy_kcal_per_mol": 99.0}
{"substituent": "isopropyl", "molecule": "CC(C)c1cccc(C(=O)Cc2ccccc2)c1", "product": "CC(C)c1c[c]ccc1 + O=[C]Cc1ccccc1", "bond_dissociation_enthalpy_kcal_per_mol": 99.0}
{"substituent": "aminomethyl", "molecule": "NCc1cccc(C(=O)Cc2ccccc2)c1", "product": "NCc1c[c]ccc1 + O=[C]Cc1ccccc1", "bond_dissociation_enthalpy_kcal_per_mol": 99.2}
{"substituent": "carbamoyl", "molecule": "NC(=O)c1cccc(C(=O)Cc2ccccc2)c1", "product": "NC(=O)c1c[c]ccc1 + O=[C]Cc1ccccc1", "bond_dissociation_enthalpy_kcal_per_mol": 99.5}

{"substituent": "amino", "molecule": "NCC(O)CBr", "product": "NCC(O)[CH]Br + [H]", "bond_dissociation_enthalpy_kcal_per_mol": 99.4}
{"substituent": "mercapto", "molecule": "OC(CS)CBr", "product": "OC([CH]Br)CS + [H]", "bond_dissociation_enthalpy_kcal_per_mol": 99.4}
{"substituent": "methylthio", "molecule": "CSCC(O)CBr", "product": "CSCC(O)[CH]Br + [H]", "bond_dissociation_enthalpy_kcal_per_mol": 99.8}
{"substituent": "aminomethyl", "molecule": "NCCC(O)CBr", "product": "NCCC(O)[CH]Br + [H]", "bond_dissociation_enthalpy_kcal_per_mol": 99.9}
{"substituent": "nitro", "molecule": "O=[N+]([O-])CC(O)CBr", "product": "O=[N+]([O-])CC(O)[CH]Br + [H]", "bond_dissociation_enthalpy_kcal_per_mol": 99.9}
{"substituent": "dimethylamino", "molecule": "CN(C)CC(O)CBr", "product": "CN(C)CC(O)[CH]Br + [H]", "bond_dissociation_enthalpy_kcal_per_mol": 99.9}
{"substituent": "carbamoyl", "molecule": "NC(=O)CC(O)CBr", "product": "NC(=O)CC(O)[CH]Br + [H]", "bond_dissociation_enthalpy_kcal_per_mol": 100.0}
{"substituent": "isopropyl", "molecule": "CC(C)CC(O)CBr", "product": "CC(C)CC(O)[CH]Br + [H]", "bond_dissociation_enthalpy_kcal_per_mol": 100.0}
{"substituent": "methoxycarbonyl", "molecule": "COC(=O)CC(O)CBr", "product": "COC(=O)CC(O)[CH]Br + [H]", "bond_dissociation_enthalpy_kcal_per_mol": 100.0}
{"substituent": "carboxy", "molecule": "O=C(O)CC(O)CBr", "product": "O=C(O)CC(O)[CH]Br + [H]", "bond_dissociation_enthalpy_kcal_per_mol": 100.1}
{"substituent": "acetyl", "molecule": "CC(=O)CC(O)CBr", "product": "CC(=O)CC(O)[CH]Br + [H]", "bond_dissociation_enthalpy_kcal_per_mol": 100.1}
{"substituent": "vinyl", "molecule": "C=CCC(O)CBr", "product": "C=CCC(O)[CH]Br + [H]", "bond_dissociation_enthalpy_kcal_per_mol": 100.1}
{"substituent": "formyl", "molecule": "O=CCC(O)CBr", "product": "O=CCC(O)[CH]Br + [H]", "bond_dissociation_enthalpy_kcal_per_mol": 100.2}
{"substituent": "acetoxy", "molecule": "CC(=O)OCC(O)CBr", "product": "CC(=O)OCC(O)[CH]Br + [H]", "bond_dissociation_enthalpy_kcal_per_mol": 100.2}
{"substituent": "bromo", "molecule": "OC(CBr)CBr", "product": "OC([CH]Br)CBr + [H]", "bond_dissociation_enthalpy_kcal_per_mol": 100.2}
{"substituent": "fluoro", "molecule": "OC(CF)CBr", "product": "OC([CH]Br)CF + [H]", "bond_dissociation_enthalpy_kcal_per_mol": 100.3}
{"substituent": "chloro", "molecule": "OC(CCl)CBr", "product": "OC([CH]Br)CCl + [H]", "bond_dissociation_enthalpy_kcal_per_mol": 100.3}
{"substituent": "hydroxy", "molecule": "OCC(O)CBr", "product": "OCC(O)[CH]Br + [H]", "bond_dissociation_enthalpy_kcal_per_mol": 100.4}
{"substituent": "methoxy", "molecule": "COCC(O)CBr", "product": "COCC(O)[CH]Br + [H]", "bond_dissociation_enthalpy_kcal_per_mol": 100.4}
{"substituent": "methylsulfonyl", "molecule": "CS(=O)(=O)CC(O)CBr", "product": "CS(=O)(=O)CC(O)[CH]Br + [H]", "bond_dissociation_enthalpy_kcal_per_mol": 100.5}
{"substituent": "H", "molecule": "CC(O)CBr", "product": "CC(O)[CH]Br + [H]", "bond_dissociation_enthalpy_kcal_per_mol": 100.5}
{"substituent": "acetamido", "molecule": "CC(=O)NCC(O)CBr", "product": "CC(=O)NCC(O)[CH]Br + [H]", "bond_dissociation_enthalpy_kcal_per_mol": 100.5}
{"substituent": "trifluoromethyl", "molecule": "OC(CBr)CC(F)(F)F", "product": "OC([CH]Br)CC(F)(F)F + [H]", "bond_dissociation_enthalpy_kcal_per_mol": 100.5}
{"substituent": "benzyl", "molecule": "OC(CBr)CCc1ccccc1", "product": "OC([CH]Br)CCc1ccccc1 + [H]", "bond_dissociation_enthalpy_kcal_per_mol": 100.6}
{"substituent": "hydroxymethyl", "molecule": "OCCC(O)CBr", "product": "OCCC(O)[CH]Br + [H]", "bond_dissociation_enthalpy_kcal_per_mol": 100.6}
{"substituent": "tert-butyl", "molecule": "CC(C)(C)CC(O)CBr", "product": "CC(C)(C)CC(O)[CH]Br + [H]", "bond_dissociation_enthalpy_kcal_per_mol": 100.6}
{"substituent": "methyl", "molecule": "CCC(O)CBr", "product": "CCC(O)[CH]Br + [H]", "bond_dissociation_enthalpy_kcal_per_mol": 100.7}
{"substituent": "phenyl", "molecule": "OC(CBr)Cc1ccccc1", "product": "OC([CH]Br)Cc1ccccc1 + [H]", "bond_dissociation_enthalpy_kcal_per_mol": 100.7}
{"substituent": "cyclopropyl", "molecule": "OC(CBr)CC1CC1", "product": "OC([CH]Br)CC1CC1 + [H]", "bond_dissociation_enthalpy_kcal_per_mol": 100.8}
{"substituent": "cyano", "molecule": "N#CCC(O)CBr", "product": "N#CCC(O)[CH]Br + [H]", "bond_dissociation_enthalpy_kcal_per_mol": 100.9}
{"substituent": "ethynyl", "molecule": "C#CCC(O)CBr", "product": "C#CCC(O)[CH]Br + [H]", "bond_dissociation_enthalpy_kcal_per_mol": 101.0}
{"substituent": "ethyl", "molecule": "CCCC(O)CBr", "product": "CCCC(O)[CH]Br + [H]", "bond_dissociation_enthalpy_kcal_per_mol": 101.2}

Condensation of the acid with methylamine with CN

{"substituent": "methoxycarbonyl", "molecule": "COC(=O)C(Nc1ccc([N+](=O)[O-])cc1)C(=O)O", "product": "CNC(=O)C(Nc1ccc([N+](=O)[O-])cc1)C(=O)OC + O", "reaction_enthalpy_kcal_per_mol": -11.8}
{"substituent": "methoxymethyl", "molecule": "COCC(Nc1ccc([N+](=O)[O-])cc1)C(=O)O", "product": "CNC(=O)C(COC)Nc1ccc([N+](=O)[O-])cc1 + O", "reaction_enthalpy_kcal_per_mol": -11.1}
{"substituent": "ethynyl", "molecule": "C#CC(Nc1ccc([N+](=O)[O-])cc1)C(=O)O", "product": "C#CC(Nc1ccc([N+](=O)[O-])cc1)C(=O)NC + O", "reaction_enthalpy_kcal_per_mol": -10.8}
{"substituent": "acetamido", "molecule": "CC(=O)NC(Nc1ccc([N+](=O)[O-])cc1)C(=O)O", "product": "CNC(=O)C(NC(C)=O)Nc1ccc([N+](=O)[O-])cc1 + O", "reaction_enthalpy_kcal_per_mol": -10.7}
{"substituent": "propargyl", "molecule": "C#CCC(Nc1ccc([N+](=O)[O-])cc1)C(=O)O", "product": "C#CCC(Nc1ccc([N+](=O)[O-])cc1)C(=O)NC + O", "reaction_enthalpy_kcal_per_mol": -9.4}
{"substituent": "H", "molecule": "O=C(O)CNc1ccc([N+](=O)[O-])cc1", "product": "CNC(=O)CNc1ccc([N+](=O)[O-])cc1 + O", "reaction_enthalpy_kcal_per_mol": -7.7}